Reaction thermochemistry (calculated, isolated molecules, 298.15 K, ±3 kJ/mol)

reaction: reaction enthalpy (kJ/mol); ΔG (kJ/mol)
CCC(N)C(=O)NCF + chlorine, ClCl = CCC(N)C(=O)NC(F)Cl + hydrogen chloride, Cl: -124; -121
CCC(N)C(=O)NCF + methane, C = CCC(C)N + O=CNCF: 45; 36
CCC(N)C(=O)NCS + chlorine, ClCl = CC(Cl)C(N)C(=O)NCS + hydrogen chloride, Cl: -135; -131
CCC(N)C(=O)NCS + methane, C = propane, CCC + NCC(=O)NCS: 23; 14